# Calculated conformers (gas phase, atoms numbered as in the SMILES, hydrogens last, ±0.1 kcal/mol)

## C[C@H](S)CCCO

conformer	shape	relative energy (kcal/mol)
1	C1-C2-S3-H12 54°; C1-C2-C4-C5 -174°; C2-C4-C5-C6 176°; C4-C5-C6-O7 -62°; C5-C6-O7-H19 180°	0.00
2	C1-C2-S3-H12 -57°; C1-C2-C4-C5 -170°; C2-C4-C5-C6 -176°; C4-C5-C6-O7 62°; C5-C6-O7-H19 61°	0.03
3	C1-C2-S3-H12 172°; C1-C2-C4-C5 -179°; C2-C4-C5-C6 56°; C4-C5-C6-O7 56°; C5-C6-O7-H19 177°	0.13
4	C1-C2-S3-H12 -58°; C1-C2-C4-C5 -171°; C2-C4-C5-C6 -180°; C4-C5-C6-O7 -178°; C5-C6-O7-H19 -59°	0.35
5	C1-C2-S3-H12 -59°; C1-C2-C4-C5 -171°; C2-C4-C5-C6 179°; C4-C5-C6-O7 -179°; C5-C6-O7-H19 -180°	0.61

## C[C@H](S)CCCc1ccccc1

conformer	shape	relative energy (kcal/mol)
1	C1-C2-S3-H17 -61°; C1-C2-C4-C5 -173°; C2-C4-C5-C6 178°; C4-C5-C6-C7 62°; C5-C6-C7-C8 -107°	0.00
2	C1-C2-S3-H17 171°; C1-C2-C4-C5 180°; C2-C4-C5-C6 58°; C4-C5-C6-C7 58°; C5-C6-C7-C8 -114°	0.11
3	C1-C2-S3-H17 -58°; C1-C2-C4-C5 -172°; C2-C4-C5-C6 180°; C4-C5-C6-C7 -179°; C5-C6-C7-C8 -87°	0.34
4	C1-C2-S3-H17 -66°; C1-C2-C4-C5 -177°; C2-C4-C5-C6 59°; C4-C5-C6-C7 174°; C5-C6-C7-C8 -93°	0.35
5	C1-C2-S3-H17 -63°; C1-C2-C4-C5 -63°; C2-C4-C5-C6 -175°; C4-C5-C6-C7 -64°; C5-C6-C7-C8 -74°	0.45